Tautomers (computed, gas phase, 298.15 K, ±0.3 to 0.7 kcal/mol):

tautomer A: tautomer B | ΔH (A to B) (kcal/mol) | ΔG (A to B) (kcal/mol)
CC(C)CC(=O)N=CC#N: CC(C)C=C(O)N=CC#N | 10.5 | 10.7
CC=NC(=O)CCC: CC=NC(O)=CCC | 14.3 | 14.4
CC=NC(C)=O: C=C(O)N=CC | 15.2 | 16.1
CCC(=O)N=CC(=O)OC: C=CC(=O)NC=C(O)OC | 13.4 | 14.1
CCC(=O)N=CC(=O)OC: C=CC(O)=NCC(=O)OC | 4.4 | 5.4
CCC(=O)N=CC(=O)OC: CC=C(O)N=CC(=O)OC | 12.6 | 11.9
CCC(=O)N=CC(=O)OC: C=CC(=O)NCC(=O)OC | -8.3 | -8.6
CCC(=O)N=CN: CC=C(O)NC=N | 18.0 | 17.9
CCC(=O)N=CN: CC=C(O)N=CN | 18.4 | 18.0
CCC(=O)N=CN: CCC(=O)NC=N | -1.3 | -1.6
CCC(=O)N=CN: CCC(O)=NC=N | 7.3 | 7.8
CCC=NC(=O)CC#N: CCC=NC(O)=CC#N | 7.0 | 7.6
CCC=NC(=O)CC(C)=O: CCC=NC(=O)C=C(C)O | -2.3 | -1.1
CCC=NC(=O)CC(C)=O: C=C(O)CC(=O)N=CCC | 10.3 | 11.5
CCC=NC(=O)CC(C)=O: CCC=NC(O)=CC(C)=O | -0.4 | 0.5
CCC=NC(=O)CC(C)=O: C=C(O)C=C(O)N=CCC | 18.4 | 19.7
CCC=NC(=O)CO: CCC=NC(O)=CO | 12.7 | 12.1
CCC=NC(=O)CO: CCC=NC(O)C=O | 7.9 | 8.4
CCC=NC(=O)CSC: CCC=NC(O)=CSC | 9.8 | 10.1
CCCC(=O)N=C[Si](C)(C)C: CCC=C(O)N=C[Si](C)(C)C | 13.6 | 13.4
CN(C)C=NC(=O)CC(F)(F)F: CN(C)C=NC(O)=CC(F)(F)F | 15.1 | 15.0
CN(C)CC(=O)N=Cc1ccc(N)cc1: CN(C)CC(O)=NC=C1C=CC(=N)C=C1 | 18.7 | 19.1
CN(C)CC(=O)N=Cc1ccc(N)cc1: CN(C)C=C(O)NC=C1C=CC(=N)C=C1 | 28.7 | 28.5
CN(C)CC(=O)N=Cc1ccc(N)cc1: CN(C)CC(=O)N=CC1=CCC(=N)C=C1 | 27.5 | 26.7
CN(C)CC(=O)N=Cc1ccc(N)cc1: CN(C)CC(=O)NC=C1C=CC(=N)C=C1 | 7.1 | 7.3